# Enthalpies of homolysis of COc1cc2ccc(C)cc2o1, calculated (gas phase, 298.15 K, ±2 kJ/mol)

bond: radicals formed; enthalpy of homolysis (kJ/mol)
- C-H: COc1[c]c2ccc(C)cc2o1 + [H]; 505.8
- C-H: COc1cc2ccc(C)[c]c2o1 + [H]; 480.9
- C-H: COc1cc2[c]cc(C)cc2o1 + [H]; 473.8
- C-H: COc1cc2c[c]c(C)cc2o1 + [H]; 472.5
- C-O: C[O] + Cc1ccc2c[c]oc2c1; 461.6
- C-C: COc1cc2cc[c]cc2o1 + [CH3]; 432.2
- C-H: [CH2]Oc1cc2ccc(C)cc2o1 + [H]; 415.8
- C-H: [CH2]c1ccc2cc(OC)oc2c1 + [H]; 370.3
- C-O: [CH3] + Cc1ccc2cc([O])oc2c1; 189.7